Relaxed molecules: computed positions (Å); atoms in the order of the SMILES, hydrogens last

**CC#CC[SiH2]CC(C)=O**

Double bond: C7=O9
Triple bond: C2#C3

Angles: C1–C2–C3 178°, C2–C3–C4 177°, C3–C4–Si5 110°, C4–Si5–C6 109°, Si5–C6–C7 109°, C6–C7–C8 117°, C6–C7–O9 121°, C8–C7–O9 122°

atom x y z
C1 -3.141 0.602 2.551
C2 -1.865 0.946 1.931
C3 -0.795 1.236 1.453
C4 0.473 1.548 0.804
Si5 0.384 1.108 -1.017
C6 0.158 -0.754 -1.183
C7 1.431 -1.444 -0.780
C8 2.328 -1.921 -1.893
O9 1.739 -1.571 0.387
H10 -3.964 1.124 2.065
H11 -3.143 0.873 3.605
H12 -3.329 -0.468 2.478
H13 1.280 0.966 1.256
H14 0.717 2.605 0.918
H15 -0.748 1.804 -1.658
H16 1.640 1.500 -1.695
H17 -0.640 -1.033 -0.494
H18 -0.131 -1.004 -2.204
H19 3.271 -2.272 -1.486
H20 2.501 -1.115 -2.607
H21 1.835 -2.730 -2.433

**C#CCc1ccc(OC(F)(F)F)cc1**

Triple bond: C1#C2
Aromatic bonds: C4:C5, C4:C14, C5:C6, C6:C7, C7:C13, C13:C14

Angles: C1–C2–C3 179°, C2–C3–C4 112°, C3–C4–C5 121°, C3–C4–C14 121°, C5–C4–C14 119°, C4–C5–C6 122°, C5–C6–C7 118°, C6–C7–O8 125°, C6–C7–C13 121°, O8–C7–C13 114°, C7–O8–C9 120°, O8–C9–F10 113°, O8–C9–F11 107°, O8–C9–F12 113°, F10–C9–F11 108°, F10–C9–F12 107°, F11–C9–F12 108°, C7–C13–C14 119°, C4–C14–C13 121°

atom x y z
C1 -0.006 2.966 3.148
C2 -0.252 1.802 2.958
C3 -0.542 0.390 2.706
C4 -0.416 0.033 1.244
C5 0.805 -0.372 0.718
C6 0.951 -0.685 -0.631
C7 -0.157 -0.582 -1.456
O8 -0.165 -0.865 -2.820
C9 0.961 -1.257 -3.441
F10 1.933 -0.346 -3.368
F11 0.665 -1.446 -4.712
F12 1.449 -2.397 -2.951
C13 -1.389 -0.182 -0.958
C14 -1.511 0.125 0.388
H15 0.212 3.991 3.315
H16 -1.551 0.166 3.055
H17 0.140 -0.223 3.296
H18 1.668 -0.447 1.366
H19 1.911 -0.998 -1.006
H20 -2.231 -0.117 -1.630
H21 -2.471 0.441 0.776